Conformers, calculated (gas phase, atoms numbered as in the SMILES, hydrogens last, from a machine-learned potential, ±0.4 kJ/mol)

CP(C)[C@@H]1CC[C@@H](CN)CC1:

conformer	shape	energy above the lowest (kJ/mol)
1	C1-P2-C4-C5 -170°; C6-C7-C8-N9 -62°; C7-C8-N9-H26 62°; P2 on C4 equatorial; C8 on C7 equatorial	0.00
2	C1-P2-C4-C5 -70°; C6-C7-C8-N9 -174°; C7-C8-N9-H26 68°; P2 on C4 equatorial; C8 on C7 equatorial	0.03
3	C1-P2-C4-C5 -169°; C6-C7-C8-N9 63°; C7-C8-N9-H26 -168°; P2 on C4 equatorial; C8 on C7 equatorial	1.99
4	C1-P2-C4-C5 47°; C6-C7-C8-N9 -174°; C7-C8-N9-H26 172°; P2 on C4 equatorial; C8 on C7 equatorial	4.29
5	C1-P2-C4-C5 -56°; C6-C7-C8-N9 -63°; C7-C8-N9-H26 -171°; P2 on C4 equatorial; C8 on C7 equatorial	4.30

CP(C)[C@@H]1CC[C@H](c2ccc(Cl)cc2)CC1:

conformer	shape	energy above the lowest (kJ/mol)
1	C1-P2-C4-C5 -69°; C6-C7-C8-C9 2°; P2 on C4 equatorial; C8 on C7 axial	0.00
2	C1-P2-C4-C5 -179°; C6-C7-C8-C9 -177°; P2 on C4 equatorial; C8 on C7 axial	2.85
3	C1-P2-C4-C5 48°; C6-C7-C8-C9 178°; P2 on C4 equatorial; C8 on C7 axial	3.44
4	C1-P2-C4-C5 -68°; C6-C7-C8-C9 -64°; P2 on C4 equatorial; C8 on C7 axial	4.83
5	C1-P2-C4-C5 -179°; C6-C7-C8-C9 -59°; P2 on C4 equatorial; C8 on C7 axial	8.90

CP(C)[C@@H]1CC[C@@H](c2ccc(Cl)cc2)CC1:

conformer	shape	energy above the lowest (kJ/mol)
1	C1-P2-C4-C5 -169°; C6-C7-C8-C9 62°; P2 on C4 equatorial; C8 on C7 equatorial	0.00
2	C1-P2-C4-C5 80°; C6-C7-C8-C9 -118°; P2 on C4 equatorial; C8 on C7 equatorial	4.39
3	C1-P2-C4-C5 -176°; C6-C7-C8-C9 -125°	26.41
4	C1-P2-C4-C5 -63°; C6-C7-C8-C9 65°	27.15
5	C1-P2-C4-C5 44°; C6-C7-C8-C9 40°	32.53

CP(C)[C@@H]1CC[C@@H](c2ccc(F)cc2)CC1:

conformer	shape	energy above the lowest (kJ/mol)
1	C1-P2-C4-C5 -169°; C6-C7-C8-C9 62°; P2 on C4 equatorial; C8 on C7 equatorial	0.00
2	C1-P2-C4-C5 -55°; C6-C7-C8-C9 -118°; P2 on C4 equatorial; C8 on C7 equatorial	4.38
3	C1-P2-C4-C5 -162°; C6-C7-C8-C9 -110°	26.53
4	C1-P2-C4-C5 -76°; C6-C7-C8-C9 -110°	26.60

CP(C)[C@@H]1CC[C@@H](c2ccc([N+](=O)[O-])cc2)CC1:

conformer	shape	energy above the lowest (kJ/mol)
1	C1-P2-C4-C5 -69°; C6-C7-C8-C9 -118°; C10-C11-N12-O13 0°; P2 on C4 equatorial; C8 on C7 equatorial	0.00
2	C1-P2-C4-C5 -170°; C6-C7-C8-C9 -161°; C10-C11-N12-O13 0°; P2 on C4 equatorial; C8 on C7 equatorial	2.15
3	C1-P2-C4-C5 80°; C6-C7-C8-C9 -117°; C10-C11-N12-O13 0°; P2 on C4 equatorial; C8 on C7 equatorial	4.43
4	C1-P2-C4-C5 -61°; C6-C7-C8-C9 -107°; C10-C11-N12-O13 -1°	26.01

CP(C)C1CCCCC1:

conformer	shape	energy above the lowest (kJ/mol)
1	C1-P2-C4-C5 169°; P2 on C4 equatorial	0.00
2	C1-P2-C4-C5 -179°; P2 on C4 equatorial	4.21
3	C1-P2-C4-C5 168°; P2 on C4 axial	5.58
4	C1-P2-C4-C5 -33°; P2 on C4 axial	17.68
5	C1-P2-C4-C5 -64°	23.43